Calculated conformers (gas phase, atoms numbered as in the SMILES, hydrogens last, ±0.1 kcal/mol)

CC#C[C@H]1C=C(C2CCC2)C1

conformer	shape	energy above the lowest (kcal/mol)
1	C5-C6-C7-C8 -129°	0.00
2	C5-C6-C7-C8 129°	0.00
3	C5-C6-C7-C8 -127°	0.01
4	C5-C6-C7-C8 -107°	0.16
5	C5-C6-C7-C8 -133°	0.67

CC#C[C@H]1C=C(CCO)C1

conformer	shape	energy above the lowest (kcal/mol)
1	C5-C6-C7-C8 105°; C6-C7-C8-O9 -62°; C7-C8-O9-H20 50°	0.00
2	C5-C6-C7-C8 103°; C6-C7-C8-O9 -63°; C7-C8-O9-H20 52°	0.00
3	C5-C6-C7-C8 -106°; C6-C7-C8-O9 63°; C7-C8-O9-H20 -47°	0.40
4	C5-C6-C7-C8 121°; C6-C7-C8-O9 68°; C7-C8-O9-H20 -176°	1.69
5	C5-C6-C7-C8 -112°; C6-C7-C8-O9 -65°; C7-C8-O9-H20 179°	1.78

CC#C[C@H]1C=C(CCl)C1

conformer	shape	energy above the lowest (kcal/mol)
1	C5-C6-C7-Cl8 -119°	0.00
2	C5-C6-C7-Cl8 120°	0.14

CC#C[C@H]1C=C(S(C)(=O)=O)C1

conformer	shape	energy above the lowest (kcal/mol)
1	C5-C6-S7-C8 114°	0.00
2	C5-C6-S7-C8 115°	0.02
3	C5-C6-S7-C8 -114°	0.41
4	C5-C6-S7-C8 0°	1.10
5	C5-C6-S7-C8 7°	1.12

CC#C[C@H]1C=C(S)C1

conformer	shape	energy above the lowest (kcal/mol)
1	C5-C6-S7-H14 0°	0.00
2	C5-C6-S7-H14 0°	0.00

CC#C[C@H]1C=C(c2ccc([N+](=O)[O-])cc2)C1

conformer	shape	energy above the lowest (kcal/mol)
1	C5-C6-C7-C8 1°; C9-C10-N11-O12 0°	0.00
2	C5-C6-C7-C8 -180°; C9-C10-N11-O12 -180°	0.01